## Computed bonds broken and formed (isolated molecules, 298.15 K, bond dissociation enthalpies in kcal/mol, ±0.5 kcal/mol)

COC(=O)COCS + water (O) → methanol (CO) + O=C(O)COCS; broken C-O in COC(=O)COCS 89.2, O-H in water (O) 118.6; formed C-O in methanol (CO) 91.8, O-H in O=C(O)COCS 111.0; ΔH 207.8 - 202.8 = 5.0 kcal/mol

COCB(O)O + hydrogen peroxide (OO) → methanol (CO) + OOCB(O)O; broken C-O in COCB(O)O 81.8, O-O in hydrogen peroxide (OO) 50.1; formed C-O in methanol (CO) 91.8, O-O in OOCB(O)O 38.4; ΔH 131.9 - 130.2 = 1.7 kcal/mol